**Reaction enthalpies from bond strengths, calculated (gas phase, 298.15 K, bond dissociation enthalpies in kJ/mol, ±2 kJ/mol)**

C=CC([SiH3])OC#N + S (hydrogen sulfide) → C=CS + N#COC[SiH3]
Broken: C-C in C=CC([SiH3])OC#N 404.6, S-H in S (hydrogen sulfide) 380.5
Formed: C-S in C=CS 360.7, C-H in N#COC[SiH3] 398.3
ΔH = 785.1 - 759.0 = 26.1 kJ/mol

C#CCc1ncccn1 + ClCl (chlorine) → Cl (hydrogen chloride) + C#CC(Cl)c1ncccn1
Broken: H-C in C#CCc1ncccn1 342.8, Cl-Cl in ClCl (chlorine) 242.0
Formed: H-Cl in Cl (hydrogen chloride) 431.1, C-Cl in C#CC(Cl)c1ncccn1 254.7
ΔH = 584.8 - 685.8 = -101.0 kJ/mol

CCOCC(F)(F)F + O (water) → CO (methanol) + COCC(F)(F)F
Broken: C-C in CCOCC(F)(F)F 371.3, O-H in O (water) 496.4
Formed: C-O in CO (methanol) 384.1, C-H in COCC(F)(F)F 407.5
ΔH = 867.7 - 791.6 = 76.1 kJ/mol

CSCOC=O + [H][H] (hydrogen) → C=O (formaldehyde) + CSCO
Broken: C-O in CSCOC=O 402.7, H-H in [H][H] (hydrogen) 435.4
Formed: C-H in C=O (formaldehyde) 368.5, O-H in CSCO 437.5
ΔH = 838.1 - 806.0 = 32.1 kJ/mol

N#CCOC(=O)NCS + C (methane) → COCC#N + O=CNCS
Broken: O-C in N#CCOC(=O)NCS 421.4, C-H in C (methane) 438.0
Formed: O-C in COCC#N 361.4, C-H in O=CNCS 397.5
ΔH = 859.4 - 758.9 = 100.5 kJ/mol

CCC=NCC(C)=O + BrBr (bromine) → CC(=O)CN=CCCBr + Br (hydrogen bromide)
Broken: C-H in CCC=NCC(C)=O 428.6, Br-Br in BrBr (bromine) 192.5
Formed: C-Br in CC(=O)CN=CCCBr 299.8, H-Br in Br (hydrogen bromide) 364.7
ΔH = 621.1 - 664.5 = -43.4 kJ/mol